## Calculated enthalpies of isomers (gas phase, 298.15 K, ±1.4 kJ/mol)

### C15H26F2NO4P

isomer	relative enthalpy (kJ/mol)
C[C@@H]1[C@@H](C(=O)[C@H](C(F)F)[N+](=O)[O-])COC[C@@]1(P(C)C)C(C)(C)C	4
C[C@@H]1[C@H](C(=O)[C@H](C(F)F)[N+](=O)[O-])COC[C@@]1(P(C)C)C(C)(C)C	12
C[C@@H]1[C@H](C(=O)[C@@H](C(F)F)[N+](=O)[O-])COC[C@@]1(P(C)C)C(C)(C)C	20
C[C@@H]1[C@@H](C(=O)[C@@H](C(F)F)[N+](=O)[O-])COC[C@@]1(P(C)C)C(C)(C)C	0

### C13H11F2N5O3S

isomer	relative enthalpy (kJ/mol)
O=C(Nc1cc2ncncc2cn1)S[C@@H]1C[C@]1(/C=N\O)C(O)(F)F	18
O=C(Nc1cc2ncncc2cn1)S[C@@H]1C[C@]1(/C=N/O)C(O)(F)F	0
O=C(Nc1cc2ncncc2cn1)S[C@@H]1C[C@@]1(/C=N/O)C(O)(F)F	7
O=C(Nc1cc2ncncc2cn1)S[C@@H]1C[C@@]1(/C=N\O)C(O)(F)F	9

### C9H12Si

isomer	relative enthalpy (kJ/mol)
CC#C/C=C/C=C\C=C/[SiH3]	14
CC#C/C=C/C=C\C=C\[SiH3]	6
CC#C/C=C/C=C/C=C\[SiH3]	6
CC#C/C=C/C=C/C=C/[SiH3]	0